Enthalpies of isomers (calculated, isolated molecules, 298.15 K, machine-learned potential, ±1.4 kJ/mol):

C4H5N3O2S:

| isomer | relative enthalpy (kJ/mol) |
| --- | --- |
| COC(=O)NC(=S)NC#N | 0.0 |
| O=C(O)NNc1nccs1 | 22.2 |
| CC(=O)Nc1nnsc1O | 42.2 |
| COC(=O)Cc1nnsn1 | 66.7 |
| NCOC(=O)c1csnn1 | 74.8 |
| NC(=O)ONc1ccsn1 | 97.6 |

C17H18N2O3S:

| isomer | relative enthalpy (kJ/mol) |
| --- | --- |
| C[C@@H]1CS[C@@H](NC(=O)COC(=O)c2nccc3ccccc23)C1 | 0.0 |
| C[C@@H]1CS[C@H](NC(=O)COC(=O)c2nccc3ccccc23)C1 | 13.9 |

C18H24N4:

| isomer | relative enthalpy (kJ/mol) |
| --- | --- |
| c1cnc2nc(CCC[C@@H]3CCC[C@@H]4CCC[C@@H]34)nnc2c1 | 0.0 |
| c1cnc2nc(CCC[C@@H]3CCC[C@@H]4CCC[C@H]34)nnc2c1 | 2.1 |
| c1cnc2nc(CCC[C@@H]3CCC[C@H]4CCC[C@H]34)nnc2c1 | 11.7 |
| c1cnc2nc(CCC[C@@H]3CCC[C@H]4CCC[C@@H]34)nnc2c1 | 19.0 |